# Reaction enthalpies from bond strengths (computed, isolated molecules, 298.15 K, bond dissociation enthalpies in kJ/mol, ±2 kJ/mol)

CN(C)c1cccc(N)c1 + hydrogen sulfide (S) → methanethiol (CS) + CNc1cccc(N)c1
Broken: C-N in CN(C)c1cccc(N)c1 290.7, S-H in hydrogen sulfide (S) 380.5
Formed: C-S in methanethiol (CS) 311.1, N-H in CNc1cccc(N)c1 369.4
ΔH = 671.2 - 680.5 = -9.3 kJ/mol

COC(=O)c1cccc(C(=O)O)c1 + hydrogen bromide (Br) → COC(=O)c1cccc(Br)c1 + formic acid (O=CO)
Broken: C-C in COC(=O)c1cccc(C(=O)O)c1 446.6, Br-H in hydrogen bromide (Br) 364.7
Formed: C-Br in COC(=O)c1cccc(Br)c1 342.6, C-H in formic acid (O=CO) 411.6
ΔH = 811.3 - 754.2 = 57.1 kJ/mol